## Bond strengths, computed (gas phase, 298.15 K, ±2 kJ/mol)

### Cc1cc(C(C)C)on1

bond	radicals formed	bond dissociation enthalpy (kJ/mol)
C-C	C[CH]c1cc(C)no1 + [CH3] (methyl radical)	318
C-H	C[C](C)c1cc(C)no1 + [H] (hydrogen atom)	353
C-H	[CH2]c1cc(C(C)C)on1 + [H] (hydrogen atom)	389
C-H	[CH2]C(C)c1cc(C)no1 + [H] (hydrogen atom)	427
C-C	Cc1c[c]on1 + C[CH]C (isopropyl radical)	458
C-C	[CH3] (methyl radical) + CC(C)c1c[c]no1	458
C-H	Cc1[c]c(C(C)C)on1 + [H] (hydrogen atom)	504

### Cc1cc(C(F)(F)F)no1

bond	radicals formed	bond dissociation enthalpy (kJ/mol)
C-H	[CH2]c1cc(C(F)(F)F)no1 + [H] (hydrogen atom)	379
C-C	Cc1c[c]no1 + F[C](F)F	461
C-C	[CH3] (methyl radical) + FC(F)(F)c1c[c]on1	478
C-F	Cc1cc([C](F)F)no1 + [F] (fluorine atom)	502
C-H	Cc1[c]c(C(F)(F)F)no1 + [H] (hydrogen atom)	513

### Cc1cc(C2CC2)no1

bond	radicals formed	bond dissociation enthalpy (kJ/mol)
C-H	[CH2]c1cc(C2CC2)no1 + [H] (hydrogen atom)	376
C-H	Cc1cc([C]2CC2)no1 + [H] (hydrogen atom)	425
C-H	Cc1cc(C2[CH]C2)no1 + [H] (hydrogen atom)	454
C-C	[CH3] (methyl radical) + [c]1cc(C2CC2)no1	467
C-C	Cc1c[c]no1 + [CH]1CC1	494
C-H	Cc1[c]c(C2CC2)no1 + [H] (hydrogen atom)	503